**Computed acidities (gas phase, 298.15 K, ±0.02 eV)**

NCC1CCCC(S)O1:

| ion formed | atom | deprotonation enthalpy (eV) |
| --- | --- | --- |
| NCC1CCCC([S-])O1 | S | 15.065 |
| [NH-]CC1CCCC(S)O1 | N | 16.982 |

NCC1CCCC(c2ccccc2)O1:

| ion formed | atom | deprotonation enthalpy (eV) |
| --- | --- | --- |
| [NH-]CC1CCCC(c2ccccc2)O1 | N | 17.024 |

NCC1CCCCO1:

| ion formed | atom | deprotonation enthalpy (eV) |
| --- | --- | --- |
| [NH-]CC1CCCCO1 | N | 17.138 |

O=C(O)C1CCCC(Br)O1:

| ion formed | atom | deprotonation enthalpy (eV) |
| --- | --- | --- |
| O=C([O-])C1CCCC(Br)O1 | O | 14.585 |
| O=C(O)[C-]1CCCC(Br)O1 | C | 15.733 |